**Conformers, calculated (gas phase, atoms numbered as in the SMILES, hydrogens last, machine-learned potential, ±0.4 kJ/mol)**

COc1ccc(/C=C(\C)C(C)=O)cc1

| conformer | shape | relative energy (kJ/mol) |
| --- | --- | --- |
| 1 | C1-O2-C3-C4 -2°; C5-C6-C7-C8 150°; C7-C8-C10-C11 1° | 0.0 |
| 2 | C1-O2-C3-C4 180°; C5-C6-C7-C8 35°; C7-C8-C10-C11 -179° | 8.3 |
| 3 | C1-O2-C3-C4 1°; C5-C6-C7-C8 -34°; C7-C8-C10-C11 -179° | 8.5 |

CN(C)[C@H]1CCC[C@@H]1C(C)(C)C

| conformer | shape | relative energy (kJ/mol) |
| --- | --- | --- |
| 1 | C1-N2-C4-C5 53°; C7-C8-C9-C10 54° | 0.0 |
| 2 | C1-N2-C4-C5 -55°; C7-C8-C9-C10 -75° | 0.4 |
| 3 | C1-N2-C4-C5 59°; C7-C8-C9-C10 -55° | 5.1 |
| 4 | C1-N2-C4-C5 165°; C7-C8-C9-C10 -180° | 7.4 |

CN(C)CNC(=O)[C@H](N)Cl

| conformer | shape | relative energy (kJ/mol) |
| --- | --- | --- |
| 1 | C1-N2-C4-N5 167°; N2-C4-N5-C6 107°; C4-N5-C6-O7 10°; N5-C6-C8-N9 -154°; C6-C8-N9-H21 -169° | 0.0 |
| 2 | C1-N2-C4-N5 -63°; N2-C4-N5-C6 -102°; C4-N5-C6-O7 6°; N5-C6-C8-N9 -156°; C6-C8-N9-H21 -41° | 0.6 |
| 3 | C1-N2-C4-N5 -172°; N2-C4-N5-C6 74°; C4-N5-C6-O7 177°; N5-C6-C8-N9 -155°; C6-C8-N9-H21 -42° | 7.0 |
| 4 | C1-N2-C4-N5 63°; N2-C4-N5-C6 -98°; C4-N5-C6-O7 -1°; N5-C6-C8-N9 -18°; C6-C8-N9-H21 -73° | 7.5 |
| 5 | C1-N2-C4-N5 -167°; N2-C4-N5-C6 -108°; C4-N5-C6-O7 -4°; N5-C6-C8-N9 -20°; C6-C8-N9-H21 -72° | 10.6 |

CCC1(CC)CCN[C@H](SC[C@H]2CCCC[C@H]2NC)C1

| conformer | shape | relative energy (kJ/mol) |
| --- | --- | --- |
| 1 | C1-C2-C3-C4 55°; C2-C3-C4-C5 56°; N8-C9-S10-C11 61°; C9-S10-C11-C12 -180°; S10-C11-C12-C13 -60° | 0.0 |
| 2 | C1-C2-C3-C4 57°; C2-C3-C4-C5 59°; N8-C9-S10-C11 170°; C9-S10-C11-C12 -159°; S10-C11-C12-C13 -60° | 0.7 |
| 3 | C1-C2-C3-C4 85°; C2-C3-C4-C5 -54°; N8-C9-S10-C11 157°; C9-S10-C11-C12 87°; S10-C11-C12-C13 63° | 1.1 |
| 4 | C1-C2-C3-C4 66°; C2-C3-C4-C5 -174°; N8-C9-S10-C11 62°; C9-S10-C11-C12 176°; S10-C11-C12-C13 71° | 1.6 |

CCC1(CC)CCN[C@H](SC[C@H]2CCCC[C@@H]2NC)C1

| conformer | shape | relative energy (kJ/mol) |
| --- | --- | --- |
| 1 | C1-C2-C3-C4 -56°; C2-C3-C4-C5 -55°; N8-C9-S10-C11 -59°; C9-S10-C11-C12 133°; S10-C11-C12-C13 -69°; C2 on C3 axial; C4 on C3 equatorial; S10 on C9 equatorial; C11 on C12 equatorial; N18 on C17 equatorial | 0.0 |
| 2 | C1-C2-C3-C4 73°; C2-C3-C4-C5 -174°; N8-C9-S10-C11 51°; C9-S10-C11-C12 64°; S10-C11-C12-C13 86°; C2 on C3 axial; C4 on C3 equatorial; S10 on C9 equatorial; C11 on C12 equatorial; N18 on C17 equatorial | 2.6 |
| 3 | C1-C2-C3-C4 68°; C2-C3-C4-C5 176°; N8-C9-S10-C11 100°; C9-S10-C11-C12 -72°; S10-C11-C12-C13 92°; C2 on C3 axial; C4 on C3 equatorial; S10 on C9 equatorial; C11 on C12 equatorial; N18 on C17 equatorial | 15.4 |
| 4 | C1-C2-C3-C4 -55°; C2-C3-C4-C5 -56°; N8-C9-S10-C11 67°; C9-S10-C11-C12 -167°; S10-C11-C12-C13 60° | 23.6 |

CCC1(CC)CCN[C@H](SC[C@@H]2CCCC[C@H]2NC)C1

| conformer | shape | relative energy (kJ/mol) |
| --- | --- | --- |
| 1 | C1-C2-C3-C4 -171°; C2-C3-C4-C5 -63°; N8-C9-S10-C11 57°; C9-S10-C11-C12 51°; S10-C11-C12-C13 177°; C2 on C3 equatorial; C4 on C3 axial; S10 on C9 equatorial; C11 on C12 axial; N18 on C17 axial | 0.0 |
| 2 | C1-C2-C3-C4 -57°; C2-C3-C4-C5 89°; N8-C9-S10-C11 61°; C9-S10-C11-C12 -137°; S10-C11-C12-C13 -163°; C2 on C3 equatorial; C4 on C3 axial; S10 on C9 equatorial; C11 on C12 axial; N18 on C17 axial | 3.9 |
| 3 | C1-C2-C3-C4 -174°; C2-C3-C4-C5 74°; N8-C9-S10-C11 -179°; C9-S10-C11-C12 -171°; S10-C11-C12-C13 -64°; C2 on C3 equatorial; C4 on C3 axial; S10 on C9 equatorial; C11 on C12 axial; N18 on C17 axial | 12.4 |
| 4 | C1-C2-C3-C4 59°; C2-C3-C4-C5 -88°; N8-C9-S10-C11 66°; C9-S10-C11-C12 -175°; S10-C11-C12-C13 66°; C2 on C3 equatorial; C4 on C3 axial; S10 on C9 equatorial; C11 on C12 axial; N18 on C17 axial | 17.3 |
| 5 | C1-C2-C3-C4 -63°; C2-C3-C4-C5 -171°; N8-C9-S10-C11 80°; C9-S10-C11-C12 -67°; S10-C11-C12-C13 -65° | 17.5 |